Enthalpies of isomers (computed, isolated molecules, 298.15 K):

C11H11F3N2O2 (±0.03 eV):

isomer                                     ΔH relative to the lowest isomer listed (eV)
C=C[C@@](C)(OC(F)(F)F)N(C)c1ccc(C#N)o1     2.747
CC(=O)c1ccc(C)c([C@@H](C(N)=O)C(F)(F)F)n1  0.000
C#C[C@]1(C(N)=O)CC[C@](C#N)(OC(F)(F)F)CC1  2.080
O=C(Nc1ccncc1)[C@@]1(C(F)F)CO[C@@H](F)C1   0.954
O=Cc1cnncc1C[C@@H]1CC[C@H]1OC(F)(F)F       2.916
CC(C)(C)c1ccc2nnoc2c1OC(F)(F)F             2.585

C7H13BO4 (±0.01 eV):

isomer                         ΔH relative to the lowest isomer listed (eV)
CC(C)C(=O)/C=C/[C@@H](O)B(O)O  0.157
CC(C)C(=O)/C=C\[C@@H](O)B(O)O  0.000

C7H8F3N3O3 (±0.011 eV):

isomer                                                 ΔH relative to the lowest isomer listed (eV)
N#C[C@@H](N)N[C@@H]1O[C@@H]2[C@H](O1)[C@@H]2OC(F)(F)F  0.031
N#C[C@@H](N)N[C@H]1O[C@@H]2[C@H](O1)[C@@H]2OC(F)(F)F   0.000
N#C[C@@H](N)N[C@@H]1O[C@@H]2[C@H](O1)[C@H]2OC(F)(F)F   0.020

C7H8O3S (±0.02 eV):

isomer                        ΔH relative to the lowest isomer listed (eV)
COC(=O)c1ccc(OC)s1            0.406
CC(=O)Oc1cscc1CO              0.000
C=C/C=C(\OC(C)=O)C(=O)S       0.510
O=C(CO)SCc1ccco1              0.588
CS(=O)(=O)[C@@H]1C=CC=CC1=O   0.956
COC(=O)c1ccc(CO)s1            0.006
O=C(Cc1ccco1)SCO              0.576
O=C[C@@H](O)[C@@H](O)c1cccs1  0.492